## Calculated conformers of CN[C@H]1Sc2ncsc2CN([C@@H](Br)C(F)F)C[C@@H]1N(C)C (isolated molecules, atoms numbered as in the SMILES, hydrogens last, ±0.4 kJ/mol)

conformer: shape, relative energy (kJ/mol)
1: C1-N2-C3-S4 64°; C10-N11-C12-Br13 -66°; N11-C12-C14-F15 58°; C17-C18-N19-C20 -77°, 0.0
2: C1-N2-C3-S4 63°; C10-N11-C12-Br13 -64°; N11-C12-C14-F15 44°; C17-C18-N19-C20 149°, 2.1
3: C1-N2-C3-S4 65°; C10-N11-C12-Br13 -66°; N11-C12-C14-F15 170°; C17-C18-N19-C20 158°, 9.2
4: C1-N2-C3-S4 63°; C10-N11-C12-Br13 87°; N11-C12-C14-F15 165°; C17-C18-N19-C20 177°, 10.7
5: C1-N2-C3-S4 60°; C10-N11-C12-Br13 78°; N11-C12-C14-F15 -77°; C17-C18-N19-C20 -83°, 19.0